Calculated positions (Å), relaxed molecules. Atoms in the order of the SMILES, hydrogens last

26
C9H13NO3
C 1.38 4.13 0.34
C 0.31 3.38 0.58
C 0.20 1.95 0.14
O 1.36 1.51 -0.44
C 1.18 0.40 -1.34
C 0.69 -0.83 -0.66
C -0.50 -1.37 -0.93
C -1.05 -2.56 -0.28
C -2.25 -3.03 -0.66
C -0.26 -3.20 0.82
N -0.14 1.14 1.41
O 0.75 0.56 1.99
O -1.31 1.21 1.76
H 2.23 3.73 -0.19
H 1.42 5.15 0.68
H -0.55 3.76 1.11
H -0.68 1.78 -0.48
H 2.17 0.26 -1.78
H 0.49 0.70 -2.14
H 1.34 -1.25 0.10
H -1.13 -0.91 -1.70
H -2.81 -2.55 -1.45
H -2.69 -3.90 -0.20
H 0.71 -3.53 0.46
H -0.79 -4.05 1.23
H -0.08 -2.48 1.63

Bonds of each atom but hydrogen, with their lengths:
C1: C2 1.33, H14 1.08, H15 1.08
C2: C1 1.33, C3 1.50, H16 1.08
C3: C2 1.50, O4 1.37, N11 1.54, H17 1.09
O4: C3 1.37, C5 1.44
C5: O4 1.44, C6 1.49, H18 1.09, H19 1.10
C6: C5 1.49, C7 1.33, H20 1.08
C7: C6 1.33, C8 1.46, H21 1.10
C8: C7 1.46, C9 1.34, C10 1.50
C9: C8 1.34, H22 1.08, H23 1.08
C10: C8 1.50, H24 1.09, H25 1.08, H26 1.10
N11: C3 1.54, O12 1.21, O13 1.22
O12: N11 1.21
O13: N11 1.22

Double bonds: C1=C2, C6=C7, C8=C9, N11=O12

SMILES: C=C[C@@H](OC/C=C/C(=C)C)[N+](=O)[O-]

---

23
C7H12N2O2
C 0.78 -0.31 -3.28
C 0.81 -0.98 -1.92
O 1.67 -1.77 -1.59
N -0.24 -0.67 -1.11
C -0.36 -1.24 0.21
N 0.24 -0.44 1.26
C 1.67 -0.57 1.46
C -0.39 0.69 1.65
C -1.62 1.14 1.29
C -2.12 2.36 1.88
O -3.20 2.86 1.63
H 0.37 0.70 -3.22
H 0.16 -0.90 -3.95
H 1.79 -0.28 -3.67
H -0.88 0.06 -1.38
H 0.14 -2.20 0.20
H -1.41 -1.38 0.45
H 1.95 -0.04 2.37
H 1.93 -1.62 1.56
H 2.24 -0.16 0.62
H 0.17 1.29 2.37
H -2.26 0.63 0.57
H -1.44 2.84 2.61

Bonds of each atom but hydrogen, with their lengths:
C1: C2 1.52, H12 1.09, H13 1.09, H14 1.08
C2: C1 1.52, O3 1.21, N4 1.36
O3: C2 1.21
N4: C2 1.36, C5 1.44, H15 1.01
C5: N4 1.44, N6 1.45, H16 1.08, H17 1.09
N6: C5 1.45, C7 1.45, C8 1.35
C7: N6 1.45, H18 1.09, H19 1.09, H20 1.09
C8: N6 1.35, C9 1.36, H21 1.09
C9: C8 1.36, C10 1.44, H22 1.09
C10: C9 1.44, O11 1.22, H23 1.11
O11: C10 1.22

Double bonds: C2=O3, C8=C9, C10=O11

SMILES: CC(=O)NCN(C)/C=C/C=O